Conformers (computed, isolated molecules, atoms numbered as in the SMILES, hydrogens last, ±0.4 kJ/mol)

C=C(C)C(Cc1ccc(F)cc1)(OC)OC:

conformer: shape, energy above the lowest (kJ/mol)
1: C1-C2-C4-C5 122°; C2-C4-C5-C6 -51°; C4-C5-C6-C7 -54°; C2-C4-O13-C14 -178°; C2-C4-O15-C16 59°, 0.0
2: C1-C2-C4-C5 79°; C2-C4-C5-C6 52°; C4-C5-C6-C7 -99°; C2-C4-O13-C14 -63°; C2-C4-O15-C16 177°, 2.4
3: C1-C2-C4-C5 -91°; C2-C4-C5-C6 59°; C4-C5-C6-C7 79°; C2-C4-O13-C14 177°; C2-C4-O15-C16 67°, 3.0
4: C1-C2-C4-C5 -93°; C2-C4-C5-C6 -52°; C4-C5-C6-C7 -77°; C2-C4-O13-C14 -177°; C2-C4-O15-C16 -67°, 4.6

C=C(C)CC(CC#N)(OC)OC:

1: C1-C2-C4-C5 -106°; C2-C4-C5-C6 53°; C4-C5-C6-C7 62°; C4-C5-O9-C10 -61°; C4-C5-O11-C12 -176°, 0.0
2: C1-C2-C4-C5 112°; C2-C4-C5-C6 -48°; C4-C5-C6-C7 -164°; C4-C5-O9-C10 -59°; C4-C5-O11-C12 -179°, 8.5
3: C1-C2-C4-C5 -126°; C2-C4-C5-C6 -80°; C4-C5-C6-C7 -62°; C4-C5-O9-C10 63°; C4-C5-O11-C12 175°, 8.9
4: C1-C2-C4-C5 110°; C2-C4-C5-C6 -52°; C4-C5-C6-C7 78°; C4-C5-O9-C10 -177°; C4-C5-O11-C12 58°, 10.4
5: C1-C2-C4-C5 -82°; C2-C4-C5-C6 -54°; C4-C5-C6-C7 77°; C4-C5-O9-C10 -57°; C4-C5-O11-C12 -178°, 14.0

C=C(C)CC(CCO)(OC)OC:

1: C1-C2-C4-C5 113°; C2-C4-C5-C6 -50°; C4-C5-C6-C7 -148°; C5-C6-C7-O8 74°; C6-C7-O8-H24 -58°; hydrogen bond O8-H···O11 2.00 Å, 0.0
2: C1-C2-C4-C5 3°; C2-C4-C5-C6 68°; C4-C5-C6-C7 -152°; C5-C6-C7-O8 71°; C6-C7-O8-H24 -61°; hydrogen bond O8-H···O11 2.00 Å, 1.6
3: C1-C2-C4-C5 -13°; C2-C4-C5-C6 -67°; C4-C5-C6-C7 178°; C5-C6-C7-O8 67°; C6-C7-O8-H24 -55°; hydrogen bond O8-H···O11 2.05 Å, 8.8
4: C1-C2-C4-C5 -32°; C2-C4-C5-C6 -51°; C4-C5-C6-C7 -48°; C5-C6-C7-O8 -176°; C6-C7-O8-H24 63°, 10.1
5: C1-C2-C4-C5 -60°; C2-C4-C5-C6 174°; C4-C5-C6-C7 57°; C5-C6-C7-O8 65°; C6-C7-O8-H24 -34°; hydrogen bond O8-H···O9 1.93 Å, 11.9

C=C(C)CC(CF)(OC)OC:

1: C1-C2-C4-C5 105°; C2-C4-C5-C6 -55°; C4-C5-C6-F7 -61°; C4-C5-O8-C9 63°; C4-C5-O10-C11 174°, 0.0
2: C1-C2-C4-C5 -16°; C2-C4-C5-C6 -64°; C4-C5-C6-F7 -63°; C4-C5-O8-C9 52°; C4-C5-O10-C11 173°, 2.5
3: C1-C2-C4-C5 114°; C2-C4-C5-C6 -49°; C4-C5-C6-F7 78°; C4-C5-O8-C9 -57°; C4-C5-O10-C11 -177°, 3.9
4: C1-C2-C4-C5 112°; C2-C4-C5-C6 -48°; C4-C5-C6-F7 -171°; C4-C5-O8-C9 -180°; C4-C5-O10-C11 -59°, 8.6
5: C1-C2-C4-C5 101°; C2-C4-C5-C6 -57°; C4-C5-C6-F7 -47°; C4-C5-O8-C9 70°; C4-C5-O10-C11 73°, 14.6

C=C(C)CC(CO)(OC)OC:

1: C1-C2-C4-C5 111°; C2-C4-C5-C6 -49°; C4-C5-C6-O7 -162°; C5-C6-O7-H21 44°; C4-C5-O8-C9 -60°; hydrogen bond O7-H···O8 2.09 Å, 0.0
2: C1-C2-C4-C5 15°; C2-C4-C5-C6 65°; C4-C5-C6-O7 63°; C5-C6-O7-H21 41°; C4-C5-O8-C9 -50°; hydrogen bond O7-H···O10 2.25 Å, 0.4
3: C1-C2-C4-C5 81°; C2-C4-C5-C6 50°; C4-C5-C6-O7 60°; C5-C6-O7-H21 53°; C4-C5-O8-C9 55°, 2.1
4: C1-C2-C4-C5 17°; C2-C4-C5-C6 62°; C4-C5-C6-O7 64°; C5-C6-O7-H21 -80°; C4-C5-O8-C9 -171°, 8.1
5: C1-C2-C4-C5 -121°; C2-C4-C5-C6 -169°; C4-C5-C6-O7 66°; C5-C6-O7-H21 41°; C4-C5-O8-C9 179°; hydrogen bond O7-H···O8 2.27 Å, 9.3

C=C(C)CC(OC)(OC)OC(C)=O:

1: C1-C2-C4-C5 -115°; C2-C4-C5-O6 160°; C4-C5-O6-C7 55°; C4-C5-O8-C9 179°; C4-C5-O10-C11 59°, 0.0
2: C1-C2-C4-C5 -126°; C2-C4-C5-O6 -79°; C4-C5-O6-C7 175°; C4-C5-O8-C9 62°; C4-C5-O10-C11 59°, 4.9
3: C1-C2-C4-C5 111°; C2-C4-C5-O6 176°; C4-C5-O6-C7 57°; C4-C5-O8-C9 -180°; C4-C5-O10-C11 62°, 7.3
4: C1-C2-C4-C5 -26°; C2-C4-C5-O6 -169°; C4-C5-O6-C7 74°; C4-C5-O8-C9 176°; C4-C5-O10-C11 -33°, 11.7
5: C1-C2-C4-C5 124°; C2-C4-C5-O6 76°; C4-C5-O6-C7 -174°; C4-C5-O8-C9 -59°; C4-C5-O10-C11 45°, 13.4